Calculated positions (Å), relaxed molecules. Atoms in no particular order

| atom | x (Å) | y (Å) | z (Å) |
| --- | --- | --- | --- |
| C1 | -1.602 | -1.087 | 0.690 |
| H2 | 1.391 | -0.760 | -1.609 |
| H3 | 2.253 | -2.280 | -1.001 |
| C4 | 0.476 | 1.618 | -0.237 |
| C5 | 1.517 | -1.507 | -0.838 |
| C6 | 0.357 | 2.570 | -1.395 |
| S7 | 1.629 | 2.196 | -2.634 |
| C8 | -0.243 | -0.458 | 0.613 |
| O9 | -2.583 | -0.365 | 1.427 |
| H10 | 0.470 | 3.588 | -1.037 |
| H11 | 2.670 | 2.421 | -1.823 |
| C12 | -2.101 | -1.600 | 1.963 |
| H13 | -0.597 | 2.450 | -1.899 |
| H14 | -1.962 | -1.527 | -0.234 |
| H15 | -0.019 | 0.025 | 1.565 |
| H16 | -2.818 | -2.410 | 1.963 |
| C17 | 0.808 | -1.476 | 0.287 |
| O18 | 1.214 | 1.781 | 0.698 |
| H19 | 0.958 | -2.232 | 1.050 |
| O20 | -0.328 | 0.553 | -0.401 |
| H21 | -1.489 | -1.503 | 2.850 |

Bonds of each atom but hydrogen, with their lengths:
C1: C8 1.499, O9 1.424, C12 1.460, H14 1.085
C4: C6 1.504, O18 1.202, O20 1.344
C5: H2 1.081, H3 1.080, C17 1.330
C6: C4 1.504, S7 1.815, H10 1.085, H13 1.086
S7: C6 1.815, H11 1.339
C8: C1 1.499, H15 1.091, C17 1.499, O20 1.434
O9: C1 1.424, C12 1.430
C12: C1 1.460, O9 1.430, H16 1.082, H21 1.082
C17: C5 1.330, C8 1.499, H19 1.085
O18: C4 1.202
O20: C4 1.344, C8 1.434

Double bonds: C4=O18, C5=C17

SMILES: C=C[C@@H](OC(=O)CS)[C@H]1CO1

Atoms in the order of the SMILES: C5, C17, C8, O20, C4, O18, C6, S7, C1, C12, O9


| atom | x (Å) | y (Å) | z (Å) |
| --- | --- | --- | --- |
| C1 | 0.723 | -1.891 | 0.164 |
| H2 | -0.094 | 0.958 | -1.684 |
| H3 | -1.019 | -0.037 | 1.085 |
| O4 | 0.805 | 2.458 | 0.266 |
| H5 | 1.036 | -2.892 | -0.119 |
| C6 | -0.885 | 0.741 | 0.337 |
| H7 | 0.352 | 2.747 | 2.474 |
| H8 | 1.196 | -1.083 | -1.810 |
| C9 | -0.349 | 0.199 | -0.957 |
| Cl10 | 2.055 | -1.181 | 1.125 |
| H11 | -1.039 | -1.011 | -2.467 |
| C12 | 0.002 | 1.820 | 0.895 |
| O13 | -0.234 | 2.028 | 2.204 |
| N14 | -0.973 | -1.034 | -1.457 |
| H15 | -1.870 | 1.185 | 0.174 |
| C16 | 0.439 | -1.047 | -1.038 |
| H17 | -0.147 | -1.960 | 0.807 |

Bonds of each atom but hydrogen, with their lengths:
C1: H5 1.086, Cl10 1.789, C16 1.496, H17 1.084
O4: C12 1.203
C6: H3 1.088, C9 1.502, C12 1.504, H15 1.093
C9: H2 1.081, C6 1.502, N14 1.470, C16 1.476
Cl10: C1 1.789
C12: O4 1.203, C6 1.504, O13 1.346
O13: H7 0.966, C12 1.346
N14: C9 1.470, H11 1.012, C16 1.473
C16: C1 1.496, H8 1.082, C9 1.476, N14 1.473

Double bond: O4=C12

SMILES: O=C(O)C[C@@H]1N[C@@H]1CCl

Atoms in the order of the SMILES: O4, C12, O13, C6, C9, N14, C16, C1, Cl10